**Bonds broken and formed, calculated (isolated molecules, 298.15 K, bond dissociation enthalpies in kcal/mol, machine-learned potential, ±0.4 kcal/mol)**

Fc1ccon1 + hydrogen sulfide (S) -> Sc1ccon1 + hydrogen fluoride (F): ΔH -10.1 kcal/mol
  broken: C-F in Fc1ccon1 127.3, S-H in hydrogen sulfide (S) 90.9
  formed: C-S in Sc1ccon1 92.0, F-H in hydrogen fluoride (F) 136.3